Calculated geometry (isolated molecules, Å, at the energy minimum):

COc1cccc(C(C)=O)n1, C8H9NO2:

20
COc1cccc(C(C)=O)n1
H -0.1727 0.3156 3.0780
C 0.6660 1.8198 1.7460
H -1.6620 -3.3904 0.5296
O -1.1460 -1.8929 2.4703
H 1.4020 3.0391 0.1217
C -0.2325 -0.2665 1.0307
H -1.8317 -1.9743 -0.5488
H 0.9135 2.5288 2.5228
C -1.1860 -2.4874 0.1620
O 0.8829 1.4697 -1.8173
C 0.5989 1.1569 -0.5409
H -0.2672 -2.7283 -0.3709
N 0.0291 0.0023 -0.2637
H 1.0519 -0.4425 -2.6100
C 0.9411 2.1130 0.4285
C 0.5319 0.4947 -2.7957
H 0.8391 0.9199 -3.7447
C -0.8832 -1.5871 1.3257
H -0.5400 0.3098 -2.7886
C 0.0649 0.5998 2.0652

Rotational constants (GHz): 1.762, 0.887, 0.594

COc1cccc(C(C)C)n1, C9H13NO:

24
COc1cccc(C(C)C)n1
H 2.2645 0.2907 -0.7796
H 1.6078 1.5690 -1.8042
H 0.1811 -4.2527 -0.0667
C 1.3957 1.2797 1.6454
H 2.2704 1.8900 1.8689
C 0.8761 1.5839 0.2426
H -3.6338 0.9172 -0.8204
H -3.2881 -1.5642 -0.8046
H 2.8374 1.9540 -0.5938
H 1.6787 0.2300 1.7144
O -1.0502 -2.6901 -0.3133
H 0.6353 1.4780 2.4002
C -0.3454 0.7540 -0.0605
C 1.9629 1.3372 -0.8005
N -0.1657 -0.5825 -0.0527
H 0.9773 -2.8070 -0.7480
C -2.6623 0.4950 -0.6053
C -2.4878 -0.8703 -0.6002
C 0.2569 -3.1718 -0.0190
H 0.5721 -2.8544 0.9727
H -1.6823 2.4037 -0.3285
H 0.5759 2.6332 0.1976
C -1.2024 -1.3514 -0.3137
C -1.5742 1.3290 -0.3310

Rotational constants (GHz): 1.527, 0.900, 0.646

COc1cccc(C(N)=O)n1, C7H8N2O2:

19
COc1cccc(C(N)=O)n1
O 2.9526 -0.9647 -1.4996
H -2.3088 -1.6638 1.4046
N -0.0092 0.3172 -0.0209
C 0.8648 -0.6347 -0.4053
C -1.0988 -0.0767 0.6057
H -0.7738 2.4944 1.2057
N 2.1752 1.1591 -1.3064
C 0.6778 -1.9810 -0.1780
H -0.6766 -3.4199 0.6872
O -2.0027 0.8323 1.0116
C -1.3935 -1.4197 0.8884
C 2.1039 -0.1766 -1.1238
C -1.7027 2.1941 0.7250
H 2.9717 1.5410 -1.7789
H -1.6162 2.3530 -0.3480
H -2.5360 2.7608 1.1251
H 1.4249 -2.6809 -0.5169
H 1.4343 1.7412 -0.9627
C -0.4869 -2.3751 0.4873

Rotational constants (GHz): 1.821, 0.882, 0.597

COc1cccc(Cc2ccccc2)n1, C13H13NO:

28
COc1cccc(Cc2ccccc2)n1
C 1.2028 -0.2534 -1.2592
H -0.2236 0.6509 -2.5641
H -2.2149 -0.6450 -1.9729
H 4.0045 -2.8434 -0.5495
H -4.0745 -0.9744 -0.3323
C 1.4767 -1.2705 -2.1702
C 2.9529 -1.1133 0.1715
H -0.6007 3.0668 2.2840
C -2.1693 -0.2071 -0.9866
O -1.8870 1.4861 2.6867
C -3.2050 -0.3896 -0.0668
H -0.8285 2.5837 3.9881
C 2.4804 -2.2015 -1.9186
C 3.2214 -2.1250 -0.7462
H 1.7378 0.5982 0.6325
N -0.9714 1.1158 0.6084
C -3.1107 0.1816 1.1829
C -1.9594 0.9301 1.4621
C 0.1028 0.7465 -1.5289
H 0.1762 1.5975 2.8904
H 3.5269 -1.0470 1.0853
H -3.8774 0.0762 1.9344
C -1.0728 0.5475 -0.6089
C 1.9517 -0.1845 -0.0829
H 0.9038 -1.3325 -3.0868
C -0.7060 2.2295 2.9704
H 0.4811 1.7584 -1.3838
H 2.6825 -2.9816 -2.6392

Rotational constants (GHz): 1.095, 0.370, 0.309

COc1cccc(S(C)(=O)=O)n1, C7H9NO3S:

21
COc1cccc(S(C)(=O)=O)n1
H 3.0656 -2.2599 -1.5367
H -1.6660 -2.0086 -0.0617
H -3.2503 -1.8862 0.7638
C -0.4592 1.9646 0.5313
H -1.2377 2.5452 1.0000
C -0.4981 0.5909 0.5692
C 1.4112 0.3434 -0.6190
C 2.1979 -1.8280 -1.0515
C -2.4582 -1.3389 0.2577
H -2.8576 -0.7640 -0.5727
N 0.4028 -0.2278 0.0084
O -2.7928 0.7591 1.7692
O 2.3497 -0.4160 -1.1998
S -1.8021 -0.2308 1.4622
C 0.6281 2.5457 -0.1369
H 2.4320 2.1314 -1.2443
C 1.5756 1.7372 -0.7194
H 0.7201 3.6206 -0.1956
H 1.2835 -2.1675 -1.5327
H 2.1677 -2.1014 0.0005
O -1.2121 -1.0090 2.5080

Rotational constants (GHz): 1.417, 0.615, 0.474

CS(=O)(=O)c1cccc(Cl)n1, C6H6ClNO2S:

17
CS(=O)(=O)c1cccc(Cl)n1
H 0.7215 -2.4062 -2.6804
C -0.2842 -0.1558 0.0935
Cl 2.7635 1.0647 2.0782
H 1.7262 -1.6171 -1.4244
S -0.5735 -1.5556 -0.9770
H -1.8384 2.4433 1.5460
N 0.9463 -0.0681 0.6006
O -1.7467 -1.2508 -1.7426
C -1.0645 1.7393 1.2772
C 1.1665 0.9259 1.4371
H 0.8257 -0.6214 -2.6200
C 0.8334 -1.5371 -2.0360
C -1.3240 0.7116 0.3736
C 0.2015 1.8554 1.8253
H -2.2836 0.5766 -0.1008
O -0.5228 -2.7400 -0.1768
H 0.4531 2.6351 2.5269

Rotational constants (GHz): 1.630, 0.542, 0.446